Bond dissociation enthalpies, calculated (gas phase, 298.15 K, from a machine-learned potential, ±2 kJ/mol)

CSC1CC(NC(C)=O)CCC1=O:

bond: radicals formed; bond dissociation enthalpy (kJ/mol)
C-S: [CH3] (methyl radical) + CC(=O)NC1CCC(=O)C([S])C1; 311.0
C-S: C[S] + CC(=O)NC1C[CH]C(=O)CC1; 267.3
C-N: CSC1C[CH]CCC1=O + CC([NH])=O; 397.0
C-N: CSC1CC([NH])CCC1=O + C[C]=O (acetyl radical); 399.6
C-C: CSC1CC(N[C]=O)CCC1=O + [CH3] (methyl radical); 365.9
C-H: [CH2]SC1CC(NC(C)=O)CCC1=O + [H] (hydrogen atom); 396.7
C-H: CS[C]1CC(NC(C)=O)CCC1=O + [H] (hydrogen atom); 344.5
C-H: CSC1[CH]C(NC(C)=O)CCC1=O + [H] (hydrogen atom); 406.0
C-H: CSC1C[C](NC(C)=O)CCC1=O + [H] (hydrogen atom); 394.6
N-H: CSC1CC([N]C(C)=O)CCC1=O + [H] (hydrogen atom); 452.6
C-H: [CH2]C(=O)NC1CCC(=O)C(SC)C1 + [H] (hydrogen atom); 407.4
C-H: CSC1CC(NC(C)=O)[CH]CC1=O + [H] (hydrogen atom); 413.8
C-H: CSC1CC(NC(C)=O)C[CH]C1=O + [H] (hydrogen atom); 380.6

CSC1CC(O)CCC1=O:

C-S: [CH3] (methyl radical) + O=C1CCC(O)CC1[S]; 311.9
C-S: C[S] + O=C1[CH]CC(O)CC1; 273.5
C-O: CSC1C[CH]CCC1=O + [OH] (hydroxyl radical); 400.6
C-H: [CH2]SC1CC(O)CCC1=O + [H] (hydrogen atom); 396.1
C-H: CS[C]1CC(O)CCC1=O + [H] (hydrogen atom); 350.4
C-H: CSC1[CH]C(O)CCC1=O + [H] (hydrogen atom); 411.5
C-H: CSC1C[C](O)CCC1=O + [H] (hydrogen atom); 396.5
O-H: CSC1CC([O])CCC1=O + [H] (hydrogen atom); 446.3
C-H: CSC1CC(O)[CH]CC1=O + [H] (hydrogen atom); 417.8
C-H: CSC1CC(O)C[CH]C1=O + [H] (hydrogen atom); 384.7

CSC1CC(OC(C)=O)CCC1=O:

C-S: [CH3] (methyl radical) + CC(=O)OC1CCC(=O)C([S])C1; 315.9
C-S: C[S] + CC(=O)OC1C[CH]C(=O)CC1; 271.4
C-O: CSC1C[CH]CCC1=O + CC([O])=O; 377.2
C-O: CSC1CC([O])CCC1=O + C[C]=O (acetyl radical); 423.2
C-C: CSC1CC(O[C]=O)CCC1=O + [CH3] (methyl radical); 394.7
C-H: [CH2]SC1CC(OC(C)=O)CCC1=O + [H] (hydrogen atom); 395.7
C-H: CS[C]1CC(OC(C)=O)CCC1=O + [H] (hydrogen atom); 348.8
C-H: CSC1[CH]C(OC(C)=O)CCC1=O + [H] (hydrogen atom); 413.0
C-H: CSC1C[C](OC(C)=O)CCC1=O + [H] (hydrogen atom); 418.2
C-H: [CH2]C(=O)OC1CCC(=O)C(SC)C1 + [H] (hydrogen atom); 412.1
C-H: CSC1CC(OC(C)=O)[CH]CC1=O + [H] (hydrogen atom); 419.2
C-H: CSC1CC(OC(C)=O)C[CH]C1=O + [H] (hydrogen atom); 383.8

CSC1CCC(=O)C(C(C)=O)C1:

C-S: [CH3] (methyl radical) + CC(=O)C1CC([S])CCC1=O; 310.8
C-S: C[S] + CC(=O)C1C[CH]CCC1=O; 304.6
C-C: CSC1C[CH]C(=O)CC1 + C[C]=O (acetyl radical); 311.7
C-C: CSC1CCC(=O)C([C]=O)C1 + [CH3] (methyl radical); 361.5
C-H: [CH2]SC1CCC(=O)C(C(C)=O)C1 + [H] (hydrogen atom); 391.6
C-H: CS[C]1CCC(=O)C(C(C)=O)C1 + [H] (hydrogen atom); 387.8
C-H: CSC1[CH]CC(=O)C(C(C)=O)C1 + [H] (hydrogen atom); 408.9
C-H: CSC1C[CH]C(=O)C(C(C)=O)C1 + [H] (hydrogen atom); 383.2
C-H: CSC1CCC(=O)[C](C(C)=O)C1 + [H] (hydrogen atom); 369.3
C-H: [CH2]C(=O)C1CC(SC)CCC1=O + [H] (hydrogen atom); 403.0
C-H: CSC1[CH]C(C(C)=O)C(=O)CC1 + [H] (hydrogen atom); 409.8

CSC1CCC(=O)C(C(C)C)C1:

C-S: [CH3] (methyl radical) + CC(C)C1CC([S])CCC1=O; 308.8
C-S: C[S] + CC(C)C1C[CH]CCC1=O; 302.8
C-C: CSC1C[CH]C(=O)CC1 + C[CH]C (isopropyl radical); 328.9
C-C: C[CH]C1CC(SC)CCC1=O + [CH3] (methyl radical); 367.3
C-H: [CH2]SC1CCC(=O)C(C(C)C)C1 + [H] (hydrogen atom); 391.4
C-H: CS[C]1CCC(=O)C(C(C)C)C1 + [H] (hydrogen atom); 386.5
C-H: CSC1[CH]CC(=O)C(C(C)C)C1 + [H] (hydrogen atom); 407.4
C-H: CSC1C[CH]C(=O)C(C(C)C)C1 + [H] (hydrogen atom); 383.7
C-H: CSC1CCC(=O)[C](C(C)C)C1 + [H] (hydrogen atom); 367.9
C-H: CSC1CCC(=O)C([C](C)C)C1 + [H] (hydrogen atom); 403.2
C-H: [CH2]C(C)C1CC(SC)CCC1=O + [H] (hydrogen atom); 423.5
C-H: CSC1[CH]C(C(C)C)C(=O)CC1 + [H] (hydrogen atom); 408.7

CSC1CCC(=O)C(C)C1:

C-S: [CH3] (methyl radical) + CC1CC([S])CCC1=O; 308.6
C-S: C[S] + CC1C[CH]CCC1=O; 302.9
C-C: CSC1C[CH]C(=O)CC1 + [CH3] (methyl radical); 342.6
C-H: [CH2]SC1CCC(=O)C(C)C1 + [H] (hydrogen atom); 391.0
C-H: CS[C]1CCC(=O)C(C)C1 + [H] (hydrogen atom); 387.0
C-H: CSC1[CH]CC(=O)C(C)C1 + [H] (hydrogen atom); 407.1
C-H: CSC1C[CH]C(=O)C(C)C1 + [H] (hydrogen atom); 384.2
C-H: CSC1CCC(=O)[C](C)C1 + [H] (hydrogen atom); 366.7
C-H: [CH2]C1CC(SC)CCC1=O + [H] (hydrogen atom); 427.1
C-H: CSC1[CH]C(C)C(=O)CC1 + [H] (hydrogen atom); 408.2

CSC1CCC(=O)C(Cc2ccccc2)C1:

C-S: [CH3] (methyl radical) + O=C1CCC([S])CC1Cc1ccccc1; 309.7
C-S: C[S] + O=C1CC[CH]CC1Cc1ccccc1; 304.1
C-C: CSC1C[CH]C(=O)CC1 + [CH2]c1ccccc1 (benzyl radical); 293.8
C-C: [CH2]C1CC(SC)CCC1=O + [c]1ccccc1 (phenyl radical); 434.7
C-H: [CH2]SC1CCC(=O)C(Cc2ccccc2)C1 + [H] (hydrogen atom); 392.0
C-H: CS[C]1CCC(=O)C(Cc2ccccc2)C1 + [H] (hydrogen atom); 386.0
C-H: CSC1[CH]CC(=O)C(Cc2ccccc2)C1 + [H] (hydrogen atom); 408.2
C-H: CSC1C[CH]C(=O)C(Cc2ccccc2)C1 + [H] (hydrogen atom); 383.8
C-H: CSC1CCC(=O)[C](Cc2ccccc2)C1 + [H] (hydrogen atom); 367.1
C-H: CSC1CCC(=O)C([CH]c2ccccc2)C1 + [H] (hydrogen atom); 377.9
C-H: CSC1CCC(=O)C(Cc2[c]cccc2)C1 + [H] (hydrogen atom); 468.5
C-H: CSC1CCC(=O)C(Cc2c[c]ccc2)C1 + [H] (hydrogen atom); 470.8
C-H: CSC1CCC(=O)C(Cc2cc[c]cc2)C1 + [H] (hydrogen atom); 472.6
C-H: CSC1[CH]C(Cc2ccccc2)C(=O)CC1 + [H] (hydrogen atom); 412.6

CSC1CCC(=O)C(F)C1:

C-S: [CH3] (methyl radical) + O=C1CCC([S])CC1F; 309.8
C-S: C[S] + O=C1CC[CH]CC1F; 302.6
C-F: CSC1C[CH]C(=O)CC1 + [F] (fluorine atom); 430.7
C-H: [CH2]SC1CCC(=O)C(F)C1 + [H] (hydrogen atom); 391.9
C-H: CS[C]1CCC(=O)C(F)C1 + [H] (hydrogen atom); 387.7
C-H: CSC1[CH]CC(=O)C(F)C1 + [H] (hydrogen atom); 415.3
C-H: CSC1C[CH]C(=O)C(F)C1 + [H] (hydrogen atom); 384.7
C-H: CSC1CCC(=O)[C](F)C1 + [H] (hydrogen atom); 371.4
C-H: CSC1[CH]C(F)C(=O)CC1 + [H] (hydrogen atom); 414.1